**Conformers, calculated (gas phase, atoms numbered as in the SMILES, hydrogens last, machine-learned potential, ±0.4 kJ/mol)**

CSC[P@@](C)c1cc(N(C)[C@H](C)Cl)cc(C[C@H](O)P(C)C)c1Cl

conformer,shape,relative energy (kJ/mol)
1,C1-S2-C3-P4 73°; S2-C3-P4-C5 80°; C3-P4-C6-C7 130°; C7-C8-N9-C10 -41°; C8-N9-C11-C12 -158°,0.00
2,C1-S2-C3-P4 99°; S2-C3-P4-C5 -43°; C3-P4-C6-C7 8°; C7-C8-N9-C10 140°; C8-N9-C11-C12 -159°,0.85
3,C1-S2-C3-P4 75°; S2-C3-P4-C5 76°; C3-P4-C6-C7 5°; C7-C8-N9-C10 137°; C8-N9-C11-C12 -160°,1.68
4,C1-S2-C3-P4 73°; S2-C3-P4-C5 77°; C3-P4-C6-C7 -105°; C7-C8-N9-C10 131°; C8-N9-C11-C12 50°,3.80
5,C1-S2-C3-P4 -169°; S2-C3-P4-C5 -157°; C3-P4-C6-C7 132°; C7-C8-N9-C10 -167°; C8-N9-C11-C12 -166°,7.08

c1cnc(CN[C@@H](Nc2nnon2)c2ccno2)nc1

conformer,shape,relative energy (kJ/mol)
1,N3-C4-C5-N6 -110°; C4-C5-N6-C7 77°; C5-N6-C7-N8 -55°; N6-C7-N8-C9 -62°; C7-N8-C9-N10 163°,0.00
2,N3-C4-C5-N6 -92°; C4-C5-N6-C7 -64°; C5-N6-C7-N8 -38°; N6-C7-N8-C9 -64°; C7-N8-C9-N10 -22°; hydrogen bond N8-H···N19 2.24 Å,4.11
3,N3-C4-C5-N6 154°; C4-C5-N6-C7 169°; C5-N6-C7-N8 -49°; N6-C7-N8-C9 -73°; C7-N8-C9-N10 -168°,4.69
4,N3-C4-C5-N6 86°; C4-C5-N6-C7 -62°; C5-N6-C7-N8 -39°; N6-C7-N8-C9 -147°; C7-N8-C9-N10 -164°; hydrogen bond N8-H···N3 2.18 Å,6.84
5,N3-C4-C5-N6 13°; C4-C5-N6-C7 70°; C5-N6-C7-N8 77°; N6-C7-N8-C9 -167°; C7-N8-C9-N10 -166°,7.13

O/C=C/C=C/C(F)F

conformer,shape,relative energy (kJ/mol)
1,H9-O1-C2-C3 0°; C2-C3-C4-C5 180°; C4-C5-C6-F7 -122°,0.00
2,H9-O1-C2-C3 -180°; C2-C3-C4-C5 -180°; C4-C5-C6-F7 -121°,4.04
3,H9-O1-C2-C3 -3°; C2-C3-C4-C5 -35°; C4-C5-C6-F7 -6°,15.95
4,H9-O1-C2-C3 172°; C2-C3-C4-C5 -36°; C4-C5-C6-F7 -7°,19.54